Computed conformers (gas phase, atoms numbered as in the SMILES, hydrogens last, ±0.1 kcal/mol):

C=C[C@@H]1C[C@@H](OC)[C@]1(OC(F)(F)F)SC

| conformer | shape | relative energy (kcal/mol) |
| --- | --- | --- |
| 1 | C1-C2-C3-C4 -8°; C4-C5-O6-C7 -173°; C5-C8-O9-C10 143°; C8-O9-C10-F11 -78°; C5-C8-S14-C15 72° | 0.00 |
| 2 | C1-C2-C3-C4 -130°; C4-C5-O6-C7 -173°; C5-C8-O9-C10 143°; C8-O9-C10-F11 41°; C5-C8-S14-C15 70° | 0.16 |
| 3 | C1-C2-C3-C4 -130°; C4-C5-O6-C7 -162°; C5-C8-O9-C10 -92°; C8-O9-C10-F11 36°; C5-C8-S14-C15 -162° | 1.49 |

C=C[C@@H]1C[C@H](OC)[C@]1(OC(F)(F)F)SC

| conformer | shape | relative energy (kcal/mol) |
| --- | --- | --- |
| 1 | C1-C2-C3-C4 -128°; C4-C5-O6-C7 178°; C5-C8-O9-C10 90°; C8-O9-C10-F11 -59°; C5-C8-S14-C15 -178° | 0.00 |
| 2 | C1-C2-C3-C4 -127°; C4-C5-O6-C7 174°; C5-C8-O9-C10 -58°; C8-O9-C10-F11 62°; C5-C8-S14-C15 -178° | 0.57 |
| 3 | C1-C2-C3-C4 -129°; C4-C5-O6-C7 176°; C5-C8-O9-C10 23°; C8-O9-C10-F11 172°; C5-C8-S14-C15 -178° | 0.98 |
| 4 | C1-C2-C3-C4 -128°; C4-C5-O6-C7 71°; C5-C8-O9-C10 146°; C8-O9-C10-F11 47°; C5-C8-S14-C15 75° | 1.10 |
| 5 | C1-C2-C3-C4 -132°; C4-C5-O6-C7 74°; C5-C8-O9-C10 14°; C8-O9-C10-F11 178°; C5-C8-S14-C15 75° | 1.61 |

C=C[C@@H]1C[C@@H](OC)CC[C@@H]1OCc1ccnnc1

| conformer | shape | relative energy (kcal/mol) |
| --- | --- | --- |
| 1 | C1-C2-C3-C4 1°; C4-C5-O6-C7 -67°; C9-C10-O11-C12 82°; C10-O11-C12-C13 76°; O11-C12-C13-C14 40°; C2 on C3 equatorial; O6 on C5 axial; O11 on C10 axial | 0.00 |
| 2 | C1-C2-C3-C4 -118°; C4-C5-O6-C7 -68°; C9-C10-O11-C12 75°; C10-O11-C12-C13 179°; O11-C12-C13-C14 173°; C2 on C3 equatorial; O6 on C5 axial; O11 on C10 axial | 0.18 |
| 3 | C1-C2-C3-C4 -119°; C4-C5-O6-C7 -170°; C9-C10-O11-C12 72°; C10-O11-C12-C13 170°; O11-C12-C13-C14 161°; C2 on C3 equatorial; O6 on C5 axial; O11 on C10 axial | 0.41 |
| 4 | C1-C2-C3-C4 -122°; C4-C5-O6-C7 -169°; C9-C10-O11-C12 124°; C10-O11-C12-C13 -71°; O11-C12-C13-C14 130°; C2 on C3 equatorial; O6 on C5 axial; O11 on C10 axial | 0.58 |
| 5 | C1-C2-C3-C4 -13°; C4-C5-O6-C7 -168°; C9-C10-O11-C12 85°; C10-O11-C12-C13 74°; O11-C12-C13-C14 31°; C2 on C3 axial; O6 on C5 equatorial; O11 on C10 equatorial | 2.09 |

C=C[C@@H]1C[C@@H](OC)CC[C@H]1OCc1ccnnc1

| conformer | shape | relative energy (kcal/mol) |
| --- | --- | --- |
| 1 | C1-C2-C3-C4 -115°; C4-C5-O6-C7 -67°; C9-C10-O11-C12 -70°; C10-O11-C12-C13 -163°; O11-C12-C13-C14 14°; C2 on C3 equatorial; O6 on C5 axial; O11 on C10 equatorial | 0.00 |
| 2 | C1-C2-C3-C4 -115°; C4-C5-O6-C7 -66°; C9-C10-O11-C12 -83°; C10-O11-C12-C13 -76°; O11-C12-C13-C14 -40°; C2 on C3 equatorial; O6 on C5 axial; O11 on C10 equatorial | 0.04 |
| 3 | C1-C2-C3-C4 -115°; C4-C5-O6-C7 -69°; C9-C10-O11-C12 -83°; C10-O11-C12-C13 -74°; O11-C12-C13-C14 140°; C2 on C3 equatorial; O6 on C5 axial; O11 on C10 equatorial | 0.30 |
| 4 | C1-C2-C3-C4 -112°; C4-C5-O6-C7 -67°; C9-C10-O11-C12 64°; C10-O11-C12-C13 173°; O11-C12-C13-C14 -7°; C2 on C3 equatorial; O6 on C5 axial; O11 on C10 equatorial | 1.07 |
| 5 | C1-C2-C3-C4 117°; C4-C5-O6-C7 -71°; C9-C10-O11-C12 -76°; C10-O11-C12-C13 -165°; O11-C12-C13-C14 -165°; C2 on C3 equatorial; O6 on C5 axial; O11 on C10 equatorial | 1.92 |